Computed reaction enthalpies from bond strengths (gas phase, 298.15 K, bond dissociation enthalpies in kcal/mol, machine-learned potential, ±0.5 kcal/mol)

CN(C)CNCCN + hydrogen chloride (Cl) → CN(CCl)CNCCN + hydrogen ([H][H]): ΔH 10.8 kcal/mol
  broken: C-H in CN(C)CNCCN 93.0, Cl-H in hydrogen chloride (Cl) 103.0
  formed: C-Cl in CN(CCl)CNCCN 81.1, H-H in hydrogen ([H][H]) 104.1

CN(C)CNCN(C)C + chloromethane (CCl) → methane (C) + CN(C)CNC(Cl)N(C)C: ΔH -12.6 kcal/mol
  broken: H-C in CN(C)CNCN(C)C 91.8, C-Cl in chloromethane (CCl) 83.6
  formed: H-C in methane (C) 104.7, C-Cl in CN(C)CNC(Cl)N(C)C 83.3

CN(C)CNCS(C)(=O)=O + hydrogen peroxide (OO) → CS(=O)(=O)O + CN(C)CNCO: ΔH -68.9 kcal/mol
  broken: S-C in CN(C)CNCS(C)(=O)=O 66.3, O-O in hydrogen peroxide (OO) 50.1
  formed: S-O in CS(=O)(=O)O 90.4, C-O in CN(C)CNCO 94.9

dimethylamine (CNC) + water (O) → CNCO + hydrogen ([H][H]): ΔH 15.4 kcal/mol
  broken: C-H in dimethylamine (CNC) 92.2, O-H in water (O) 118.6
  formed: C-O in CNCO 91.3, H-H in hydrogen ([H][H]) 104.1